Calculated bond strengths of O=C1CC1CF (isolated molecules, 298.15 K, some bonds left out, ±1.8 kJ/mol):

{"bond": "C-H", "radicals_formed": "O=C1CC1[CH]F + [H] (hydrogen atom)", "bond_dissociation_enthalpy_kj_per_mol": 409.0}
{"bond": "C-F", "radicals_formed": "[CH2]C1CC1=O + [F] (fluorine atom)", "bond_dissociation_enthalpy_kj_per_mol": 456.0}